Calculated positions (Å) and forces (eV/Å, ±0.009), a distorted molecule. Atoms in the order of the SMILES, hydrogens last

## N#Cc1cc(B(O)O)no1

Energy above the relaxed shape: 1.679 eV

atom	x (Å)	y (Å)	z (Å)	Fx (eV/Å)	Fy (eV/Å)	Fz (eV/Å)
N1	-2.432	3.764	-0.203	0.021	-0.032	0.001
C2	-1.952	2.711	-0.193	-0.029	0.052	-0.004
C3	-1.338	1.430	-0.173	0.008	-0.063	-0.010
C4	-0.068	1.036	0.080	-0.013	0.018	0.005
C5	-0.121	-0.381	-0.063	-1.202	-0.373	-0.275
B6	1.048	-1.411	0.109	-5.284	-1.220	-1.184
O7	0.776	-2.728	-0.038	0.573	-0.028	0.111
O8	2.041	-0.677	0.367	9.825	-2.347	1.899
N9	-1.337	-0.772	-0.377	0.039	0.127	0.016
O10	-2.118	0.366	-0.451	-0.188	0.123	-0.024
H11	0.779	1.648	0.331	-0.036	0.003	-0.010
H12	1.520	-3.323	0.067	0.053	-0.133	0.004
H13	2.982	-1.481	0.510	-3.768	3.874	-0.531